**Acidities, calculated (isolated molecules, 298.15 K, ±2 kJ/mol)**

COC(=O)CC=COO:

ion formed: atom, deprotonation enthalpy (kJ/mol)
- COC(=O)[CH-]C=COO: C, 1456
- COC(=O)CC=CO[O-]: O, 1496

NCC1C=CC=CC1=O:

- NC[c-]1ccccc1=O: C, 1357

CS(=O)(=O)C=[N+]=[N-]:

- [CH2-]S(=O)(=O)C=[N+]=[N-]: C, 1509